# Reaction enthalpies from bond strengths (computed, gas phase, 298.15 K, bond dissociation enthalpies in kJ/mol, ±1.9 kJ/mol)

Cc1cscn1 + CCl -> C + ClCc1cscn1: ΔH -7 kJ/mol
  broken: H-C in Cc1cscn1 380, C-Cl in CCl 350
  formed: H-C in C 438, C-Cl in ClCc1cscn1 299